Conformers (computed, gas phase, atoms numbered as in the SMILES, hydrogens last, from a machine-learned potential, ±0.4 kJ/mol):

COc1ccc(-c2ccc([Si](C)(C)C)o2)cc1:

conformer	shape	ΔE (kJ/mol)
1	C1-O2-C3-C4 -180°; C5-C6-C7-C8 1°; C9-C10-Si11-C12 120°	0.00
2	C1-O2-C3-C4 0°; C5-C6-C7-C8 169°; C9-C10-Si11-C12 -9°	0.45
3	C1-O2-C3-C4 180°; C5-C6-C7-C8 180°; C9-C10-Si11-C12 -1°	0.55

COc1ccc(C#N)o1:

conformer	shape	ΔE (kJ/mol)
1	C1-O2-C3-C4 0°	0.00
2	C1-O2-C3-C4 -180°	2.85

COc1ccc(C(C)(C)C)o1:

conformer	shape	ΔE (kJ/mol)
1	C1-O2-C3-C4 1°; C5-C6-C7-C8 1°	0.00
2	C1-O2-C3-C4 180°; C5-C6-C7-C8 -120°	6.73

COc1ccc(C(F)F)o1:

conformer	shape	ΔE (kJ/mol)
1	C1-O2-C3-C4 1°; C5-C6-C7-F8 12°	0.00
2	C1-O2-C3-C4 0°; C5-C6-C7-F8 -59°	3.13
3	C1-O2-C3-C4 180°; C5-C6-C7-F8 -120°	3.19
4	C1-O2-C3-C4 180°; C5-C6-C7-F8 7°	5.43
5	C1-O2-C3-C4 -180°; C5-C6-C7-F8 59°	9.04

COc1ccc(C=[N+]=[N-])o1:

conformer	shape	ΔE (kJ/mol)
1	C1-O2-C3-C4 0°; C5-C6-C7-N8 179°	0.00
2	C1-O2-C3-C4 -1°; C5-C6-C7-N8 0°	0.88
3	C1-O2-C3-C4 179°; C5-C6-C7-N8 -180°	6.08
4	C1-O2-C3-C4 -179°; C5-C6-C7-N8 0°	8.44

COc1ccc(CC#N)o1:

conformer	shape	ΔE (kJ/mol)
1	C1-O2-C3-C4 0°; C5-C6-C7-C8 0°	0.00
2	C1-O2-C3-C4 146°; C5-C6-C7-C8 -112°	7.28